# Computed bond dissociation enthalpy by substituent (gas phase, 298.15 K, ±0.02 eV)

| substituent | molecule | product | bond dissociation enthalpy (eV) |
| --- | --- | --- | --- |
| dimethylamino | CN(C)C(S)NC(=O)c1ccccc1 | CN(C)C([NH])S + O=[C]c1ccccc1 | 3.994 |
| methoxy | COC(S)NC(=O)c1ccccc1 | COC([NH])S + O=[C]c1ccccc1 | 4.050 |
| bromo | O=C(NC(S)Br)c1ccccc1 | O=[C]c1ccccc1 + [NH]C(S)Br | 4.065 |
| fluoro | O=C(NC(F)S)c1ccccc1 | O=[C]c1ccccc1 + [NH]C(F)S | 4.067 |
| chloro | O=C(NC(S)Cl)c1ccccc1 | O=[C]c1ccccc1 + [NH]C(S)Cl | 4.067 |
| hydroxymethyl | O=C(NC(S)CO)c1ccccc1 | O=[C]c1ccccc1 + [NH]C(S)CO | 4.077 |
| tert-butyl | CC(C)(C)C(S)NC(=O)c1ccccc1 | CC(C)(C)C([NH])S + O=[C]c1ccccc1 | 4.085 |
| hydroxy | O=C(NC(O)S)c1ccccc1 | O=[C]c1ccccc1 + [NH]C(O)S | 4.089 |
| mercapto | O=C(NC(S)S)c1ccccc1 | O=[C]c1ccccc1 + [NH]C(S)S | 4.092 |
| methylthio | CSC(S)NC(=O)c1ccccc1 | CSC([NH])S + O=[C]c1ccccc1 | 4.094 |
| isopropyl | CC(C)C(S)NC(=O)c1ccccc1 | CC(C)C([NH])S + O=[C]c1ccccc1 | 4.094 |
| nitro | O=C(NC(S)[N+](=O)[O-])c1ccccc1 | O=[C]c1ccccc1 + [NH]C(S)[N+](=O)[O-] | 4.095 |
| acetoxy | CC(=O)OC(S)NC(=O)c1ccccc1 | CC(=O)OC([NH])S + O=[C]c1ccccc1 | 4.103 |
| trifluoromethyl | O=C(NC(S)C(F)(F)F)c1ccccc1 | O=[C]c1ccccc1 + [NH]C(S)C(F)(F)F | 4.107 |
| acetyl | CC(=O)C(S)NC(=O)c1ccccc1 | CC(=O)C([NH])S + O=[C]c1ccccc1 | 4.117 |
| cyclopropyl | O=C(NC(S)C1CC1)c1ccccc1 | O=[C]c1ccccc1 + [NH]C(S)C1CC1 | 4.119 |
| vinyl | C=CC(S)NC(=O)c1ccccc1 | C=CC([NH])S + O=[C]c1ccccc1 | 4.123 |
| acetamido | CC(=O)NC(S)NC(=O)c1ccccc1 | CC(=O)NC([NH])S + O=[C]c1ccccc1 | 4.124 |
| ethyl | CCC(S)NC(=O)c1ccccc1 | CCC([NH])S + O=[C]c1ccccc1 | 4.133 |
| phenyl | O=C(NC(S)c1ccccc1)c1ccccc1 | O=[C]c1ccccc1 + [NH]C(S)c1ccccc1 | 4.141 |
| methyl | CC(S)NC(=O)c1ccccc1 | CC([NH])S + O=[C]c1ccccc1 | 4.149 |
| amino | NC(S)NC(=O)c1ccccc1 | [NH]C(N)S + O=[C]c1ccccc1 | 4.160 |
| ethynyl | C#CC(S)NC(=O)c1ccccc1 | C#CC([NH])S + O=[C]c1ccccc1 | 4.166 |
| methoxycarbonyl | COC(=O)C(S)NC(=O)c1ccccc1 | COC(=O)C([NH])S + O=[C]c1ccccc1 | 4.168 |
| cyano | N#CC(S)NC(=O)c1ccccc1 | N#CC([NH])S + O=[C]c1ccccc1 | 4.169 |
| H | O=C(NCS)c1ccccc1 | O=[C]c1ccccc1 + [NH]CS | 4.175 |
| carboxy | O=C(NC(S)C(=O)O)c1ccccc1 | O=[C]c1ccccc1 + [NH]C(S)C(=O)O | 4.179 |
| benzyl | O=C(NC(S)Cc1ccccc1)c1ccccc1 | O=[C]c1ccccc1 + [NH]C(S)Cc1ccccc1 | 4.183 |
| methylsulfonyl | CS(=O)(=O)C(S)NC(=O)c1ccccc1 | CS(=O)(=O)C([NH])S + O=[C]c1ccccc1 | 4.190 |
| carbamoyl | NC(=O)C(S)NC(=O)c1ccccc1 | [NH]C(S)C(N)=O + O=[C]c1ccccc1 | 4.196 |
| formyl | O=CC(S)NC(=O)c1ccccc1 | [NH]C(S)C=O + O=[C]c1ccccc1 | 4.197 |
| aminomethyl | NCC(S)NC(=O)c1ccccc1 | [NH]C(S)CN + O=[C]c1ccccc1 | 4.248 |